Vibrations of C=Cn1nc(NOC(C)(C)CO)c(Cl)c1C(C)C, C12H20ClN3O2 (computed, isolated molecules, harmonic)

Harmonic vibrations (cm^-1): 18, 34, 46, 63, 77, 90, 148, 153, 165, 176, 182, 203, 216, 217, 229, 236, 245, 251, 293, 310, 330, 348, 359, 384, 421, 438, 454, 475, 548, 575, 617, 630, 647, 660, 690, 705, 734, 786, 816, 892, 900, 901, 909, 928, 933, 948, 969, 978, 994, 1034, 1043, 1075, 1090, 1110, 1129, 1144, 1166, 1186, 1213, 1242, 1276, 1322, 1327, 1337, 1340, 1375, 1389, 1393, 1404, 1406, 1422, 1425, 1439, 1482, 1483, 1493, 1494, 1498, 1500, 1502, 1506, 1509, 1512, 1519, 1536, 1550, 1615, 1697, 3011, 3041, 3042, 3044, 3050, 3078, 3083, 3119, 3120, 3122, 3128, 3129, 3129, 3134, 3152, 3181, 3242, 3281, 3518, 3639
Zero-point energy: 8.663 eV
Entropy at 298.15 K (vibrations below 60 cm^-1 counted as 60): 604.3 J/(mol K)
Rotational constants (GHz): 0.610, 0.242, 0.188